Conformers (calculated, gas phase, atoms numbered as in the SMILES, hydrogens last, ±0.1 kcal/mol):

CCCC#CC(C)=O

| conformer | shape | ΔE (kcal/mol) |
| --- | --- | --- |
| 1 | C1-C2-C3-C4 -63° | 0.00 |
| 2 | C1-C2-C3-C4 63° | 0.04 |
| 3 | C1-C2-C3-C4 -63° | 0.07 |
| 4 | C1-C2-C3-C4 180° | 0.12 |
| 5 | C1-C2-C3-C4 -180° | 0.24 |

18
CCCC#CC(C)=O conformer 1, 0.00 kcal/mol
C -0.150 2.608 0.801
C 0.530 1.560 1.667
C 1.349 0.558 0.848
C 0.519 -0.229 -0.060
C -0.208 -0.845 -0.804
C -1.057 -1.636 -1.681
C -0.823 -3.121 -1.645
O -1.898 -1.117 -2.385
H -0.731 3.298 1.410
H -0.822 2.143 0.081
H 0.587 3.189 0.246
H 1.202 2.040 2.380
H -0.215 1.014 2.249
H 2.097 1.092 0.257
H 1.890 -0.119 1.510
H 0.213 -3.335 -1.906
H -0.984 -3.488 -0.632
H -1.498 -3.615 -2.337

18
CCCC#CC(C)=O conformer 2, 0.04 kcal/mol
C -1.004 0.830 2.217
C -2.029 0.630 1.112
C -1.465 0.947 -0.276
C -0.375 0.050 -0.650
C 0.501 -0.736 -0.929
C 1.571 -1.655 -1.284
C 2.830 -1.019 -1.807
O 1.442 -2.853 -1.157
H -1.427 0.592 3.191
H -0.136 0.190 2.061
H -0.659 1.864 2.243
H -2.390 -0.399 1.118
H -2.892 1.274 1.281
H -2.251 0.861 -1.028
H -1.108 1.979 -0.304
H 3.251 -0.368 -1.042
H 2.597 -0.396 -2.670
H 3.543 -1.791 -2.077

18
CCCC#CC(C)=O conformer 3, 0.07 kcal/mol
C -1.599 1.662 -0.350
C -1.112 1.047 -1.652
C -0.993 -0.478 -1.576
C -0.011 -0.921 -0.590
C 0.812 -1.285 0.218
C 1.792 -1.695 1.211
C 2.100 -0.679 2.276
O 2.314 -2.788 1.171
H -0.919 1.427 0.468
H -1.670 2.745 -0.431
H -2.585 1.279 -0.085
H -0.141 1.463 -1.922
H -1.800 1.292 -2.462
H -1.962 -0.911 -1.315
H -0.718 -0.886 -2.549
H 2.449 0.244 1.813
H 2.854 -1.073 2.950
H 1.190 -0.442 2.825

18
CCCC#CC(C)=O conformer 4, 0.12 kcal/mol
C 0.627 3.045 -1.540
C -0.125 1.887 -0.904
C 0.819 0.744 -0.531
C 0.121 -0.382 0.083
C -0.517 -1.281 0.580
C -1.257 -2.372 1.194
C -0.425 -3.433 1.862
O -2.468 -2.408 1.163
H -0.050 3.854 -1.807
H 1.142 2.726 -2.446
H 1.375 3.447 -0.856
H -0.647 2.221 -0.006
H -0.887 1.508 -1.586
H 1.341 0.389 -1.422
H 1.587 1.104 0.156
H 0.190 -2.980 2.639
H -1.076 -4.189 2.289
H 0.250 -3.881 1.134

CCCC#C[C@H]1CO1

| conformer | shape | ΔE (kcal/mol) |
| --- | --- | --- |
| 1 | C1-C2-C3-C4 63° | 0.00 |
| 2 | C1-C2-C3-C4 63° | 0.02 |
| 3 | C1-C2-C3-C4 -64° | 0.05 |
| 4 | C1-C2-C3-C4 179° | 0.19 |
| 5 | C1-C2-C3-C4 -180° | 0.26 |

18
CCCC#C[C@H]1CO1 conformer 1, 0.00 kcal/mol
C 1.206 -2.043 -0.453
C 1.884 -0.836 -1.080
C 0.881 0.181 -1.632
C 0.037 0.754 -0.586
C -0.635 1.204 0.311
C -1.431 1.772 1.370
C -2.623 1.086 1.877
O -1.414 1.089 2.631
H 0.565 -1.739 0.374
H 1.940 -2.750 -0.070
H 0.587 -2.564 -1.184
H 2.531 -1.153 -1.900
H 2.519 -0.341 -0.345
H 1.411 0.990 -2.138
H 0.248 -0.300 -2.380
H -1.389 2.850 1.460
H -3.429 1.672 2.299
H -2.889 0.130 1.446

18
CCCC#C[C@H]1CO1 conformer 2, 0.02 kcal/mol
C -1.404 -1.561 -1.493
C -0.788 -2.238 -0.279
C 0.582 -1.659 0.085
C 0.514 -0.250 0.467
C 0.425 0.914 0.774
C 0.330 2.298 1.168
C 1.335 3.276 0.739
O 0.045 3.252 0.135
H -0.762 -1.677 -2.367
H -1.538 -0.495 -1.317
H -2.375 -1.991 -1.731
H -1.452 -2.139 0.581
H -0.666 -3.306 -0.467
H 1.260 -1.763 -0.764
H 1.018 -2.225 0.909
H -0.201 2.489 2.092
H 1.535 4.136 1.365
H 2.143 2.937 0.104

18
CCCC#C[C@H]1CO1 conformer 3, 0.05 kcal/mol
C 0.977 -1.642 1.783
C -0.521 -1.394 1.716
C -1.055 -1.406 0.280
C -0.494 -0.324 -0.527
C -0.014 0.593 -1.149
C 0.558 1.671 -1.916
C -0.083 2.989 -1.963
O 1.089 2.781 -1.180
H 1.228 -2.612 1.352
H 1.330 -1.631 2.813
H 1.521 -0.878 1.230
H -0.761 -0.433 2.172
H -1.053 -2.159 2.283
H -0.815 -2.362 -0.190
H -2.142 -1.318 0.286
H 1.171 1.376 -2.758
H 0.054 3.611 -2.838
H -0.991 3.140 -1.395

18
CCCC#C[C@H]1CO1 conformer 4, 0.19 kcal/mol
C -1.518 -2.123 -2.235
C -0.788 -1.592 -1.011
C -0.324 -0.149 -1.219
C 0.359 0.397 -0.048
C 0.899 0.819 0.945
C 1.556 1.323 2.125
C 1.276 2.670 2.632
O 0.738 1.525 3.286
H -2.399 -1.519 -2.455
H -1.845 -3.150 -2.084
H -0.873 -2.103 -3.114
H 0.078 -2.214 -0.785
H -1.438 -1.630 -0.137
H 0.344 -0.099 -2.081
H -1.185 0.481 -1.454
H 2.524 0.891 2.347
H 2.044 3.196 3.183
H 0.552 3.278 2.104